Conformers of C[Si](C)(C)[C@@]12CCN[C@@]1([C@@H](O)c1cccc3ccncc13)SCC2 (calculated, isolated molecules, atoms numbered as in the SMILES, hydrogens last, ±0.1 kcal/mol):

| conformer | shape | relative energy (kcal/mol) |
| --- | --- | --- |
| 1 | C1-Si2-C5-C6 38°; N8-C9-C10-O11 -12°; C9-C10-O11-H40 31°; C9-C10-C12-C13 117°; hydrogen bond O11-H···N8 1.93 Å | 0.00 |
| 2 | C1-Si2-C5-C6 -81°; N8-C9-C10-O11 64°; C9-C10-O11-H40 58°; C9-C10-C12-C13 -78° | 0.12 |
| 3 | C1-Si2-C5-C6 -81°; N8-C9-C10-O11 -35°; C9-C10-O11-H40 59°; C9-C10-C12-C13 -64° | 0.38 |
| 4 | C1-Si2-C5-C6 -76°; N8-C9-C10-O11 53°; C9-C10-O11-H40 -40°; C9-C10-C12-C13 99°; hydrogen bond O11-H···N8 1.98 Å | 0.41 |